Geometry, calculated (isolated molecules, Å, at the energy minimum):

O=C(Nc1ncsn1)[C@@H]1C[C@]2(C(=O)O)CC[C@@H]12, C10H11N3O3S:

28
C10H11N3O3S
O -2.5865 -1.4087 0.0573
C -1.6040 -1.0511 -0.5574
N -1.3788 -1.5985 -1.8137
C -0.3721 -1.3963 -2.7312
N -0.5171 -2.0565 -3.9264
C 0.5129 -1.7582 -4.6697
S 1.5989 -0.7022 -3.8949
N 0.6820 -0.6404 -2.5272
C -0.6078 -0.0731 -0.0124
C 0.6945 -0.6958 0.6825
C 0.5683 0.5188 1.6747
C 1.3098 1.6630 1.0218
O 0.8835 2.5105 0.2782
O 2.6122 1.6254 1.3840
C 0.1965 1.0017 3.1275
C -1.0951 1.6328 2.4484
C -0.8939 0.4943 1.4024
H -2.0932 -2.2437 -2.1134
H 0.6562 -2.1398 -5.6684
H -0.3096 0.6617 -0.7522
H 1.5893 -0.7713 0.0704
H 0.4592 -1.6479 1.1545
H 3.0360 2.3661 0.9324
H -0.0699 0.1751 3.7821
H 0.8945 1.6714 3.6260
H -2.0156 1.6238 3.0256
H -0.8906 2.6279 2.0652
H -1.2594 -0.3889 1.9339

Rotational constants (GHz): 0.760, 0.279, 0.219

C#CC[C@@H](Br)C(C)(C)C, C8H13Br:

22
C8H13Br
C -2.7585 2.8793 0.9572
C -1.8129 2.1333 0.9808
C -0.6865 1.2045 1.0029
C -0.4374 0.5474 -0.3538
Br 0.1707 1.9587 -1.5802
C 0.5276 -0.6498 -0.3310
C 0.7125 -1.1949 -1.7467
C -0.1157 -1.7577 0.5137
C 1.8854 -0.2823 0.2602
H -3.5836 3.5465 0.9310
H 0.2124 1.7270 1.3289
H -0.8963 0.4261 1.7377
H -1.3848 0.2309 -0.7869
H 1.2236 -0.4793 -2.3862
H -0.2513 -1.4304 -2.2014
H 1.3036 -2.1103 -1.7121
H -1.1176 -1.9965 0.1536
H -0.1812 -1.4936 1.5679
H 0.4898 -2.6609 0.4410
H 2.3517 0.5258 -0.3023
H 1.8023 0.0249 1.3030
H 2.5462 -1.1487 0.2229

Rotational constants (GHz): 1.341, 0.922, 0.637

c1ccc(O[C@@H](c2ccccc2)[C@@H]2CO2)cc1, C15H14O2:

31
C15H14O2
C 1.6704 3.2928 2.1731
C 0.5405 2.4981 2.2947
C 0.4322 1.2918 1.6032
C 1.4814 0.8830 0.7862
O 1.4950 -0.2786 0.0651
C 0.4295 -1.1960 0.2565
C -0.8448 -0.7741 -0.4318
C -0.8258 0.1521 -1.4713
C -2.0079 0.5059 -2.1134
C -3.2136 -0.0680 -1.7253
C -3.2353 -0.9943 -0.6880
C -2.0551 -1.3436 -0.0417
C 0.9786 -2.5153 -0.2452
C 0.6113 -3.0895 -1.5347
O 0.0485 -3.5879 -0.3128
C 2.6208 1.6771 0.6553
C 2.7113 2.8744 1.3461
H 1.7419 4.2262 2.7117
H -0.2772 2.8129 2.9276
H -0.4686 0.7045 1.6939
H 0.2392 -1.3119 1.3296
H 0.1127 0.5997 -1.7678
H -1.9865 1.2309 -2.9148
H -4.1311 0.2069 -2.2259
H -4.1691 -1.4435 -0.3812
H -2.0697 -2.0693 0.7604
H 1.9398 -2.7724 0.1859
H 1.2988 -3.7671 -2.0230
H -0.0873 -2.5602 -2.1694
H 3.4205 1.3335 0.0149
H 3.5994 3.4818 1.2420

Rotational constants (GHz): 0.742, 0.340, 0.269

c1ccc(O[C@@H](c2ccccc2)[C@H]2CO2)cc1, C15H14O2:

31
C15H14O2
C -1.4019 2.8310 -2.7105
C -1.7258 1.5302 -2.3556
C -1.1787 0.9383 -1.2175
C -0.2977 1.6721 -0.4293
O 0.2934 1.2050 0.7112
C -0.1108 -0.0641 1.1984
C 0.4618 -1.2134 0.4020
C -0.1326 -2.4703 0.4989
C 0.3972 -3.5506 -0.1964
C 1.5233 -3.3803 -0.9953
C 2.1194 -2.1279 -1.0909
C 1.5925 -1.0465 -0.3921
C 0.3676 -0.1067 2.6267
C -0.5087 0.3164 3.7117
O -0.2840 -1.0751 3.4420
C 0.0381 2.9794 -0.7812
C -0.5133 3.5526 -1.9155
H -1.8328 3.2798 -3.5933
H -2.4066 0.9552 -2.9673
H -1.4267 -0.0840 -0.9770
H -1.2035 -0.1318 1.2095
H -1.0051 -2.6005 1.1260
H -0.0696 -4.5222 -0.1171
H 1.9323 -4.2188 -1.5409
H 2.9927 -1.9904 -1.7126
H 2.0476 -0.0690 -0.4730
H 1.4427 -0.0469 2.7561
H -0.0796 0.6746 4.6374
H -1.5038 0.6707 3.4741
H 0.7245 3.5253 -0.1499
H -0.2518 4.5678 -2.1785

Rotational constants (GHz): 0.633, 0.362, 0.265